# Computed effects of one substituent (isolated molecules, 298.15 K, ±0.5 kcal/mol)

## Bond dissociation enthalpy

substituent  molecule                       product                                bond dissociation enthalpy (kcal/mol)
vinyl        C=CCOC(=O)c1cccc(-c2ccccc2)c1  C=CCOC(=O)c1[c]c(-c2ccccc2)ccc1 + [H]  113.2
methyl       CCOC(=O)c1cccc(-c2ccccc2)c1    CCOC(=O)c1[c]c(-c2ccccc2)ccc1 + [H]    113.4
H            COC(=O)c1cccc(-c2ccccc2)c1     COC(=O)c1[c]c(-c2ccccc2)ccc1 + [H]     113.5
amino        NCOC(=O)c1cccc(-c2ccccc2)c1    NCOC(=O)c1[c]c(-c2ccccc2)ccc1 + [H]    113.5
formyl       O=CCOC(=O)c1cccc(-c2ccccc2)c1  O=CCOC(=O)c1[c]c(-c2ccccc2)ccc1 + [H]  113.5

substituent      molecule                       product                               bond dissociation enthalpy (kcal/mol)
difluoromethyl   O=C(CC(F)F)CC(O)[SiH3]         O=C(C[CH][SiH3])CC(F)F + [OH]         89.1
methylthio       CSCC(=O)CC(O)[SiH3]            CSCC(=O)C[CH][SiH3] + [OH]            89.9
cyanomethyl      N#CCCC(=O)CC(O)[SiH3]          N#CCCC(=O)C[CH][SiH3] + [OH]          90.1
4-methoxyphenyl  COc1ccc(CC(=O)CC(O)[SiH3])cc1  COc1ccc(CC(=O)C[CH][SiH3])cc1 + [OH]  90.3
H                CC(=O)CC(O)[SiH3]              CC(=O)C[CH][SiH3] + [OH]              90.4

## Deprotonation enthalpy

substituent       molecule                   product                       deprotonation enthalpy (kcal/mol)
trifluoromethoxy  N#CC(O)(COC(F)(F)F)C(N)=O  N#CC([O-])(COC(F)(F)F)C(N)=O  335.3
acetyl            CC(=O)CC(O)(C#N)C(N)=O     CC(=O)CC([O-])(C#N)C(N)=O     338.5
benzyl            N#CC(O)(CCc1ccccc1)C(N)=O  N#CC([O-])(CCc1ccccc1)C(N)=O  339.8
methyl            CCC(O)(C#N)C(N)=O          CCC([O-])(C#N)C(N)=O          342.7
H                 CC(O)(C#N)C(N)=O           CC([O-])(C#N)C(N)=O           343.1